Vibrations of OCCO/C=C\C1CCC1, C8H14O2, calculated (gas phase, harmonic)

Harmonic vibrations (cm^-1): 22, 32, 67, 75, 146, 184, 226, 263, 331, 380, 409, 533, 539, 593, 682, 758, 789, 794, 892, 913, 917, 934, 939, 950, 984, 1040, 1045, 1096, 1111, 1138, 1152, 1196, 1203, 1236, 1252, 1256, 1263, 1268, 1274, 1288, 1291, 1346, 1387, 1399, 1442, 1460, 1482, 1491, 1507, 1511, 1517, 1719, 3016, 3026, 3053, 3056, 3068, 3071, 3082, 3112, 3115, 3118, 3133, 3152, 3176, 3822
Zero-point energy: 555 kJ/mol
Entropy at 298.15 K (vibrations below 60 cm^-1 counted as 60): 437.6 J/(mol K)
Rotational constants (GHz): 2.926, 0.512, 0.480